Computed conformers (gas phase, atoms numbered as in the SMILES, hydrogens last, from a machine-learned potential, ±0.1 kcal/mol):

CC#CCN(C=O)CS(C)(=O)=O:

conformer,shape,relative energy (kcal/mol)
1,C3-C4-N5-C6 111°; C4-N5-C6-O7 180°; C4-N5-C8-S9 -86°; N5-C8-S9-C10 -68°,0.00
2,C3-C4-N5-C6 112°; C4-N5-C6-O7 180°; C4-N5-C8-S9 -86°; N5-C8-S9-C10 -69°,0.00
3,C3-C4-N5-C6 110°; C4-N5-C6-O7 -180°; C4-N5-C8-S9 -86°; N5-C8-S9-C10 -68°,0.01
4,C3-C4-N5-C6 60°; C4-N5-C6-O7 -173°; C4-N5-C8-S9 72°; N5-C8-S9-C10 55°,2.65
5,C3-C4-N5-C6 -118°; C4-N5-C6-O7 -5°; C4-N5-C8-S9 81°; N5-C8-S9-C10 63°,2.67

NCc1ccc2cc([N+](=O)[O-])oc2c1:

conformer,shape,relative energy (kcal/mol)
1,H15-N1-C2-C3 -171°; N1-C2-C3-C4 -158°; C7-C8-N9-O10 -179°,0.00
2,H15-N1-C2-C3 174°; N1-C2-C3-C4 -46°; C7-C8-N9-O10 0°,0.13
3,H15-N1-C2-C3 58°; N1-C2-C3-C4 -88°; C7-C8-N9-O10 -1°,0.55

C[C@H]1CCC[C@H]1C#C[C@@H]1CC[C@@H]2C[C@@H]3CCCC[C@@H]3CO[C@@H]2C1:

conformer,shape,relative energy (kcal/mol)
1,differs in other angles,0.00
2,differs in other angles,0.15
3,differs in other angles,0.74
4,differs in other angles,1.20
5,differs in other angles,5.53